Bond dissociation enthalpies of C=CCOC(=N)Cc1ccco1, calculated (gas phase, 298.15 K, from a machine-learned potential, ±0.02 eV):

bond: radicals formed; bond dissociation enthalpy (eV)
- C-H: C=CCOC(=N)Cc1[c]cco1 + hydrogen atom, [H]; 5.206
- C-H: C=CCOC(=N)Cc1c[c]co1 + hydrogen atom, [H]; 5.205
- C-H: C=CCOC(=N)Cc1cc[c]o1 + hydrogen atom, [H]; 5.202
- C-H: [CH]=CCOC(=N)Cc1ccco1 + hydrogen atom, [H]; 4.839
- C-H: C=[C]COC(=N)Cc1ccco1 + hydrogen atom, [H]; 4.747
- C-C: [CH2]C(=N)OCC=C + [c]1ccco1; 4.608
- N-H: C=CCOC(=[N])Cc1ccco1 + hydrogen atom, [H]; 4.358
- C-O: C=CC[O] + N=[C]Cc1ccco1; 4.341
- C-C: vinyl radical, [CH]=C + [CH2]OC(=N)Cc1ccco1; 4.314
- C-H: C=C[CH]OC(=N)Cc1ccco1 + hydrogen atom, [H]; 3.607
- C-H: C=CCOC(=N)[CH]c1ccco1 + hydrogen atom, [H]; 3.524
- C-C: C=CCO[C]=N + [CH2]c1ccco1; 3.431
- C-O: allyl radical, [CH2]C=C + N=C([O])Cc1ccco1; 2.889